Bond strengths (calculated, gas phase, 298.15 K, some bonds left out, ±0.019 eV)

O=C(O)N[SiH3]:

bond: radicals formed | bond dissociation enthalpy (eV)
- N-H: O=C(O)[N][SiH3] + hydrogen atom, [H] | 4.947
- N-Si: [NH]C(=O)O + [SiH3] | 4.869
- O-H: [O]C(=O)N[SiH3] + hydrogen atom, [H] | 4.791
- C-O: O=[C]N[SiH3] + hydroxyl radical, [OH] | 4.777
- C-N: O=[C]O + [NH][SiH3] | 4.770
- Si-H: O=C(O)N[SiH2] + hydrogen atom, [H] | 4.027

O=C(O)CSCBr:

- O-H: [O]C(=O)CSCBr + hydrogen atom, [H] | 4.752
- C-O: O=[C]CSCBr + hydroxyl radical, [OH] | 4.692
- C-H: O=C(O)CS[CH]Br + hydrogen atom, [H] | 4.122
- C-H: O=C(O)[CH]SCBr + hydrogen atom, [H] | 3.806
- C-C: O=[C]O + [CH2]SCBr | 3.684
- C-S: O=C(O)C[S] + [CH2]Br | 3.225
- C-S: [CH2]C(=O)O + [S]CBr | 3.046
- C-Br: [CH2]SCC(=O)O + bromine atom, [Br] | 2.749

C[Si](C)(C)C=NO:

- C-H: [CH2][Si](C)(C)C=NO + hydrogen atom, [H] | 4.397
- C-Si: C[Si](C)C + [CH]=NO | 4.190
- C-Si: methyl radical, [CH3] + C[Si](C)C=NO | 3.966
- O-H: C[Si](C)(C)C=N[O] + hydrogen atom, [H] | 3.507
- N-O: C[Si](C)(C)C=[N] + hydroxyl radical, [OH] | 2.517

C=COC(=O)CB(O)O:

- B-O: C=COC(=O)C[B]O + hydroxyl radical, [OH] | 6.541
- O-H: C=COC(=O)CB([O])O + hydrogen atom, [H] | 5.068
- C-H: C=[C]OC(=O)CB(O)O + hydrogen atom, [H] | 4.985
- C-H: [CH]=COC(=O)CB(O)O + hydrogen atom, [H] | 4.953
- C-B: [CH2]C(=O)OC=C + O[B]O | 4.531
- C-O: vinyl radical, [CH]=C + [O]C(=O)CB(O)O | 4.411
- C-H: C=COC(=O)[CH]B(O)O + hydrogen atom, [H] | 4.168
- C-C: C=CO[C]=O + [CH2]B(O)O | 4.085
- C-O: C=C[O] + O=[C]CB(O)O | 3.360

CSSCN(C)C:

- C-H: [CH2]SSCN(C)C + hydrogen atom, [H] | 4.116
- C-H: [CH2]N(C)CSSC + hydrogen atom, [H] | 4.046
- C-H: CSS[CH]N(C)C + hydrogen atom, [H] | 3.780
- C-N: C[N]CSSC + methyl radical, [CH3] | 3.434
- C-N: [CH2]SSC + C[N]C | 3.278
- S-S: C[S] + CN(C)C[S] | 2.783
- C-S: methyl radical, [CH3] + CN(C)CS[S] | 2.561
- C-S: CS[S] + [CH2]N(C)C | 2.271

NC(=O)c1cc(S)no1:

- C-H: NC(=O)c1[c]c(S)no1 + hydrogen atom, [H] | 5.343
- N-H: [NH]C(=O)c1cc(S)no1 + hydrogen atom, [H] | 5.003
- C-C: N[C]=O + Sc1c[c]on1 | 4.634
- C-N: amino radical, [NH2] + O=[C]c1cc(S)no1 | 4.480
- C-S: NC(=O)c1c[c]no1 + sulfanyl radical, [SH] | 4.000
- S-H: NC(=O)c1cc([S])no1 + hydrogen atom, [H] | 3.694

O=NOC=CCl:

- C-H: O=NOC=[C]Cl + hydrogen atom, [H] | 4.836
- C-Cl: [CH]=CON=O + chlorine atom, [Cl] | 4.145
- C-O: [O]N=O + [CH]=CCl | 3.076
- N-O: [N]=O + [O]C=CCl | 0.596

OCPCB(O)O:

- B-O: O[B]CPCO + hydroxyl radical, [OH] | 6.606
- O-H: [O]B(O)CPCO + hydrogen atom, [H] | 5.029
- C-B: [CH2]PCO + O[B]O | 4.411
- O-H: [O]CPCB(O)O + hydrogen atom, [H] | 4.106
- C-H: O[CH]PCB(O)O + hydrogen atom, [H] | 4.001
- C-H: OCP[CH]B(O)O + hydrogen atom, [H] | 3.941
- C-O: hydroxyl radical, [OH] + [CH2]PCB(O)O | 3.778
- P-H: OC[P]CB(O)O + hydrogen atom, [H] | 3.453
- C-P: OC[PH] + [CH2]B(O)O | 3.139
- C-P: [CH2]O + OB(O)C[PH] | 2.973